## Computed enthalpies of isomers (isolated molecules, 298.15 K)

### C13H16ClF2N3O3 (±0.3 kcal/mol)

| isomer | ΔH relative to the lowest isomer listed (kcal/mol) |
| --- | --- |
| C/C(=C(/CO)c1nc(Cl)no1)C(F)(F)C(=O)NC1CCCC1 | 0.0 |
| C/C(=C(\CO)c1nc(Cl)no1)C(F)(F)C(=O)NC1CCCC1 | 1.3 |

### C12H17N3O4S (±0.3 kcal/mol)

| isomer | ΔH relative to the lowest isomer listed (kcal/mol) |
| --- | --- |
| CO[C@H]1[C@@H](S(=O)(=O)c2nnon2)C[C@@H]2CC[C@H]3CC[C@]321 | 0.0 |
| CO[C@H]1[C@H](S(=O)(=O)c2nnon2)C[C@@H]2CC[C@@H]3CC[C@@]321 | 8.5 |
| CO[C@H]1[C@@H](S(=O)(=O)c2nnon2)C[C@H]2CC[C@H]3CC[C@@]321 | 27.1 |

### C11H20 (±0.2 kcal/mol)

| isomer | ΔH relative to the lowest isomer listed (kcal/mol) |
| --- | --- |
| C=C(C)[C@H]1CC[C@@H](C(C)C)C1 | 0.0 |
| C=C(C)[C@H]1CC[C@H](C(C)C)C1 | 0.2 |

### C8H8F2N4O2 (±0.7 kcal/mol)

| isomer | ΔH relative to the lowest isomer listed (kcal/mol) |
| --- | --- |
| CCC(=O)Nc1nnnc(C=O)c1C(F)F | 0.0 |
| Cc1c(NO)nc(C(F)F)c2n[nH]c(O)c12 | 9.1 |

### C12H16BrFN2O2 (±0.3 kcal/mol)

| isomer | ΔH relative to the lowest isomer listed (kcal/mol) |
| --- | --- |
| N[C@]1(F)OCC[C@H]1CN[C@@](O)(Br)c1ccccc1 | 0.0 |
| N[C@]1(F)OCC[C@@H]1CN[C@](O)(Br)c1ccccc1 | 2.1 |
| N[C@]1(F)OCC[C@H]1CN[C@](O)(Br)c1ccccc1 | 2.6 |
| N[C@]1(F)OCC[C@@H]1CN[C@@](O)(Br)c1ccccc1 | 3.3 |

### C5H7F2NO2 (±0.2 kcal/mol)

| isomer | ΔH relative to the lowest isomer listed (kcal/mol) |
| --- | --- |
| COC(=O)[C@H]1N[C@@H]1C(F)F | 0.0 |
| COC(=O)[C@H]1N[C@H]1C(F)F | 2.0 |